Isomers of C16H26N2O2, computed (isolated molecules, 298.15 K, ±1.3 kJ/mol):

isomer,ΔH relative to the lowest isomer listed (kJ/mol)
C(=N/[C@@H]1C[C@@H]2CCCC[C@@H]2CO1)/[C@]12NCC[C@@H]1CCO2,85.8
C(=N/[C@@H]1C[C@H]2CCCC[C@@H]2CO1)/[C@@]12NCC[C@@H]1CCO2,14.6
C(=N/[C@@H]1C[C@@H]2CCCC[C@@H]2CO1)/[C@]12NCC[C@H]1CCO2,0.0